Geometry and vibrations (calculated, gas phase, Å, at the energy minimum):

**O=C(Oc1cnsn1)[C@H]1CC[C@H]2CCC[C@H]2C1, C12H16N2O2S**

33
O=C(Oc1cnsn1)[C@H]1CC[C@H]2CCC[C@H]2C1 C12H16N2O2S
N -4.71 -0.13 1.06
H -0.76 -1.55 0.62
H 2.17 1.79 -1.43
H -4.40 2.06 -1.41
H 4.01 -1.70 0.97
C 1.90 -1.76 1.44
H 3.65 -1.10 2.58
S -6.10 0.70 1.23
C -0.66 -0.19 -1.07
O -2.91 -0.18 -0.35
H -0.15 0.04 1.02
H 1.92 -2.85 1.48
N -5.91 1.76 -0.00
H 2.53 0.88 1.61
C 2.26 -0.06 -0.32
H -1.00 -1.03 -1.68
C 0.39 0.63 -1.83
C 1.32 -1.22 0.11
C -4.76 1.48 -0.57
H 4.03 0.75 0.69
C 1.49 1.13 -0.89
H 0.85 -0.00 -2.59
O -1.97 1.83 -0.79
H 2.93 -0.43 -1.09
C -0.12 -0.75 0.26
H 1.34 -2.01 -0.65
C 3.09 0.24 0.93
C -1.88 0.64 -0.76
H -0.09 1.46 -2.34
C -4.08 0.40 0.05
C 3.29 -1.13 1.56
H 1.04 1.72 -0.09
H 1.28 -1.42 2.27

Harmonic vibrations (cm^-1): 18, 24, 37, 53, 94, 117, 154, 191, 250, 273, 288, 333, 358, 375, 410, 430, 496, 530, 549, 556, 612, 656, 666, 711, 733, 757, 775, 808, 836, 865, 874, 882, 886, 899, 930, 932, 944, 960, 1005, 1030, 1032, 1046, 1054, 1076, 1119, 1128, 1138, 1156, 1177, 1181, 1206, 1225, 1246, 1253, 1282, 1292, 1310, 1325, 1331, 1345, 1348, 1358, 1360, 1367, 1382, 1385, 1398, 1400, 1403, 1491, 1493, 1494, 1496, 1511, 1516, 1539, 1819, 3010, 3021, 3024, 3032, 3035, 3040, 3041, 3044, 3064, 3084, 3095, 3096, 3099, 3106, 3107, 3258
Zero-point energy: 171.7 kcal/mol
Entropy at 298.15 K (vibrations below 60 cm^-1 counted as 60): 514.2 J/(mol K)
Rotational constants (GHz): 1.143, 0.179, 0.165

**O=C(Oc1cnsn1)[C@H]1CC[C@@H]2CCC[C@@H]2C1, C12H16N2O2S**

33
O=C(Oc1cnsn1)[C@H]1CC[C@@H]2CCC[C@@H]2C1 C12H16N2O2S
C 0.05 1.85 -1.14
H -0.72 4.19 -2.82
S -0.28 6.42 -0.27
H 0.27 -2.75 -1.77
N -0.27 4.93 0.39
C 0.66 -1.09 1.26
H 1.28 -0.46 -1.91
H -0.36 -0.46 -2.52
O 0.64 2.16 -2.13
H 0.43 1.05 1.43
H 0.24 -4.30 0.35
H -1.71 -3.25 1.25
O -0.55 2.76 -0.31
C -0.58 4.70 -1.88
H 1.77 0.54 0.41
C -0.44 4.09 -0.61
H 1.93 -2.26 -0.07
C 0.24 -0.60 -1.61
C 0.03 -1.98 -1.03
C -0.12 0.47 -0.59
H -0.86 -3.48 2.76
N -0.50 6.02 -1.83
C 0.44 -3.45 1.00
C 0.74 0.32 0.68
H 1.23 -3.74 1.69
H -1.50 -0.96 1.42
H -1.18 0.37 -0.31
H -0.69 -1.13 2.96
C 0.88 -2.21 0.23
C -0.67 -1.46 1.93
C -0.80 -2.99 1.79
H 1.45 -1.19 2.01
H -1.03 -2.11 -0.78

Harmonic vibrations (cm^-1): 20, 32, 43, 55, 92, 132, 158, 177, 224, 239, 289, 319, 330, 356, 408, 426, 475, 530, 597, 601, 650, 661, 676, 713, 733, 783, 800, 807, 811, 825, 855, 870, 885, 902, 908, 925, 947, 962, 1001, 1028, 1038, 1046, 1066, 1073, 1083, 1108, 1140, 1154, 1180, 1218, 1225, 1230, 1236, 1261, 1280, 1297, 1303, 1312, 1328, 1340, 1341, 1352, 1364, 1367, 1373, 1398, 1401, 1409, 1417, 1489, 1493, 1495, 1502, 1506, 1524, 1539, 1821, 3018, 3021, 3030, 3036, 3039, 3046, 3049, 3053, 3066, 3076, 3086, 3087, 3092, 3095, 3116, 3258
Zero-point energy: 171.7 kcal/mol
Entropy at 298.15 K (vibrations below 60 cm^-1 counted as 60): 515.7 J/(mol K)
Rotational constants (GHz): 1.369, 0.172, 0.159

**O=C(Oc1cnsn1)N1CC[C@H]2CCCC[C@H]2C1, C12H17N3O2S**

35
O=C(Oc1cnsn1)N1CC[C@H]2CCCC[C@H]2C1 C12H17N3O2S
H 0.52 -2.44 -0.43
H -2.29 -0.39 -1.85
H 1.30 0.59 -3.52
C -1.41 0.21 -1.59
N 0.29 -0.31 5.08
H 1.19 0.47 -0.47
H -1.87 0.07 1.85
H 1.95 -0.70 -1.52
H 0.10 2.61 -1.57
H 2.20 1.62 -2.41
C -0.36 -1.81 -0.51
O 1.38 -1.94 1.66
C 0.36 -1.29 1.73
C 1.26 1.08 -2.54
H -1.23 -2.44 -0.73
H -0.19 -1.27 -2.56
N 2.76 -0.53 5.16
C 0.85 -0.54 3.92
H -2.58 1.36 -0.19
C -1.66 0.78 -0.19
H -2.08 1.99 -2.59
C 0.08 2.05 -2.51
N -0.59 -1.19 0.79
H -1.28 0.83 -3.63
C -1.24 1.30 -2.64
C 2.27 -0.67 3.95
H 2.90 -0.87 3.10
C -1.76 -0.33 0.85
H 0.18 2.78 -3.31
C 1.12 0.01 -1.46
O 0.02 -0.54 2.84
H -0.85 1.45 0.10
S 1.51 -0.26 6.17
C -0.20 -0.75 -1.59
H -2.64 -0.95 0.63

Harmonic vibrations (cm^-1): 15, 19, 54, 73, 96, 145, 161, 188, 252, 268, 297, 310, 348, 362, 371, 403, 430, 451, 475, 523, 530, 603, 626, 664, 684, 702, 747, 756, 782, 808, 814, 825, 851, 864, 886, 890, 899, 925, 940, 976, 996, 1010, 1030, 1035, 1067, 1074, 1098, 1112, 1121, 1156, 1168, 1202, 1219, 1226, 1255, 1267, 1281, 1293, 1309, 1328, 1337, 1352, 1360, 1366, 1376, 1378, 1388, 1391, 1403, 1405, 1416, 1420, 1483, 1484, 1489, 1492, 1496, 1500, 1509, 1511, 1546, 1789, 2993, 3010, 3016, 3020, 3023, 3027, 3029, 3032, 3043, 3065, 3073, 3078, 3082, 3092, 3138, 3168, 3274
Zero-point energy: 183.4 kcal/mol
Entropy at 298.15 K (vibrations below 60 cm^-1 counted as 60): 520.9 J/(mol K)
Rotational constants (GHz): 0.945, 0.176, 0.172

**O=C(Oc1coc(S)c1)n1cncn1, C7H5N3O3S**

19
O=C(Oc1coc(S)c1)n1cncn1 C7H5N3O3S
H -1.67 -0.53 2.38
O 1.62 -0.02 -1.15
N -1.54 1.32 -1.99
H 2.30 -1.25 0.77
C 0.47 0.28 -1.04
S -0.23 -2.22 4.66
C -1.70 1.91 -3.15
H 1.34 1.19 -3.48
C 0.13 -1.54 3.10
H 0.52 -1.37 5.37
N -0.22 0.96 -2.05
C 0.16 -0.63 1.08
O 1.36 -1.75 2.56
C 1.38 -1.19 1.32
C -0.65 -0.85 2.23
H -2.66 2.33 -3.43
N -0.59 1.97 -3.95
O -0.34 0.04 -0.01
C 0.31 1.37 -3.23

Harmonic vibrations (cm^-1): 37, 48, 80, 84, 143, 173, 198, 209, 238, 338, 373, 398, 510, 539, 610, 630, 644, 680, 731, 768, 781, 826, 871, 896, 921, 936, 960, 965, 994, 1011, 1095, 1140, 1157, 1192, 1214, 1256, 1280, 1312, 1319, 1419, 1429, 1462, 1540, 1563, 1636, 1825, 2681, 3277, 3282, 3286, 3335
Zero-point energy: 77.6 kcal/mol
Entropy at 298.15 K (vibrations below 60 cm^-1 counted as 60): 461.1 J/(mol K)
Rotational constants (GHz): 2.549, 0.242, 0.222

**O=C(Oc1coc2nccnc12)c1nc[nH]n1, C9H5N5O3**

22
O=C(Oc1coc2nccnc12)c1nc[nH]n1 C9H5N5O3
N -1.55 4.10 -0.47
O -2.67 -0.18 -0.17
H -1.90 -2.35 0.10
O -0.46 0.30 -0.03
O -0.04 -3.26 0.29
N 2.28 -3.58 0.46
C -0.12 -1.01 0.10
C -1.77 0.62 -0.17
H 4.44 -0.99 0.38
H -1.01 4.95 -0.49
H 4.34 -3.45 0.57
C -2.88 3.92 -0.57
C 3.48 -1.49 0.36
C -0.85 -2.16 0.15
N -3.17 2.64 -0.48
N 2.40 -0.72 0.24
C 1.26 -1.40 0.22
C -1.94 2.08 -0.31
N -0.92 2.93 -0.30
C 1.23 -2.80 0.33
H -3.58 4.73 -0.71
C 3.43 -2.88 0.47

Harmonic vibrations (cm^-1): 26, 44, 59, 74, 166, 195, 232, 232, 243, 340, 398, 440, 487, 553, 584, 586, 592, 627, 631, 676, 693, 743, 779, 807, 818, 827, 869, 876, 876, 901, 977, 987, 999, 1068, 1111, 1117, 1133, 1173, 1194, 1209, 1256, 1259, 1308, 1353, 1385, 1398, 1430, 1474, 1490, 1512, 1538, 1603, 1618, 1643, 1819, 3188, 3204, 3274, 3335, 3665
Zero-point energy: 93.1 kcal/mol
Entropy at 298.15 K (vibrations below 60 cm^-1 counted as 60): 469.9 J/(mol K)
Rotational constants (GHz): 1.387, 0.240, 0.204

**O=C(Oc1cocc1O)[C@H]1CCCN[C@](Cl)(CO)C1, C12H16ClNO5**

35
O=C(Oc1cocc1O)[C@H]1CCCN[C@](Cl)(CO)C1 C12H16ClNO5
H 1.64 3.03 1.63
O 1.60 3.34 2.55
C -1.85 2.72 3.18
C 0.09 1.17 0.68
H 0.06 -0.93 0.70
Cl 1.48 -1.73 -3.45
C -0.09 -0.14 -0.04
C 0.94 -0.28 -1.15
H -2.83 2.28 3.22
C -1.56 -0.22 -0.55
H 0.30 -3.54 -1.32
H -2.76 -0.87 -2.19
H -0.00 5.10 4.20
H 0.68 0.35 -2.00
O -1.64 3.85 3.89
C 0.29 3.32 2.89
H -1.95 0.79 -0.64
C -0.34 4.21 3.70
H 1.91 0.08 -0.81
H 2.25 -2.32 0.12
C -1.27 -2.36 -1.93
H -2.16 -0.72 0.21
H -2.00 -2.98 -1.39
H 3.22 -1.74 -1.25
O 0.74 2.11 0.28
C 2.36 -2.35 -0.97
H -1.17 -0.35 -2.66
O -0.61 1.18 1.83
C -0.71 2.35 2.55
O 2.54 -3.70 -1.32
N 0.01 -2.57 -1.28
H 2.70 -3.72 -2.26
H -1.25 -2.70 -2.97
C 1.10 -1.75 -1.58
C -1.71 -0.91 -1.90

Harmonic vibrations (cm^-1): 16, 30, 40, 62, 87, 107, 145, 152, 177, 186, 216, 258, 274, 290, 293, 336, 355, 365, 380, 391, 398, 452, 480, 517, 538, 576, 584, 604, 633, 642, 681, 722, 738, 751, 754, 777, 799, 822, 860, 868, 876, 914, 928, 958, 999, 1025, 1048, 1067, 1081, 1112, 1137, 1146, 1167, 1186, 1202, 1225, 1225, 1230, 1243, 1254, 1282, 1303, 1314, 1318, 1338, 1342, 1362, 1381, 1388, 1406, 1413, 1419, 1431, 1450, 1489, 1494, 1496, 1512, 1523, 1540, 1608, 1691, 1781, 3008, 3037, 3048, 3058, 3067, 3072, 3080, 3094, 3104, 3105, 3136, 3293, 3302, 3539, 3700, 3792
Zero-point energy: 177.4 kcal/mol
Entropy at 298.15 K (vibrations below 60 cm^-1 counted as 60): 567.3 J/(mol K)
Rotational constants (GHz): 0.802, 0.150, 0.140